**Calculated reaction enthalpies from bond strengths (isolated molecules, 298.15 K, bond dissociation enthalpies in kcal/mol, ±0.5 kcal/mol)**

C=C(C)C(CO)CCOC + C -> C=C(C)C(CC)CO + COC: ΔH 5.1 kcal/mol
  broken: C-C in C=C(C)C(CO)CCOC 86.7, C-H in C 104.7
  formed: C-C in C=C(C)C(CC)CO 90.2, C-H in COC 96.1

C=C(C)CC(CO)CCO + [H][H] -> O + C=C(C)CC(CC)CO: ΔH -19.9 kcal/mol
  broken: O-C in C=C(C)CC(CO)CCO 95.6, H-H in [H][H] 104.1
  formed: O-H in O 118.6, C-H in C=C(C)CC(CC)CO 101.0